**Tautomeric equilibria (calculated, gas phase, 298.15 K, ±1.9 kJ/mol)**

tautomer A: tautomer B; ΔH (A to B) (kJ/mol); ΔG (A to B) (kJ/mol)
- CN(C)COC(=O)C(O)F: CN(C)COC(O)C(=O)F; 32.9; 30.9
- CN(C)COC(=O)C(O)F: CN(C)COC(O)=C(O)F; 130.6; 132.8